## Bond lengths and angles of CC#CC/N=C/B(O)O, computed (gas phase, atoms numbered as in the SMILES, hydrogens last)

bond	length (Å)
C1-C2	1.460
C2#C3	1.207
C3-C4	1.463
C4-N5	1.463
N5=C6	1.278
C6-B7	1.576
B7-O8	1.357
B7-O9	1.355

angle	value (degrees)
C1-C2-C3	179.3
C2-C3-C4	178.5
C3-C4-N5	116.9
C4-N5-C6	120.1
N5-C6-B7	115.9
C6-B7-O8	119.4
C6-B7-O9	119.2
O8-B7-O9	121.4